## Computed acidities of 2-dihydroxyborylthiophene (OB(O)c1cccs1) (gas phase, 298.15 K, ±0.5 kcal/mol)

{"ion_formed": "[O-]B(O)c1cccs1", "atom": "O", "deprotonation_enthalpy_kcal_per_mol": 350.7}